Geometry, computed (gas phase, Å, at the energy minimum):

45
C15H22N2O4S2
H 4.0642 -1.2453 -1.1010
H 0.3251 -0.2382 -3.1251
H -0.7214 0.7490 -2.0440
O 1.3896 2.3433 -0.9876
H -0.3622 2.2698 -0.0007
C -4.4017 -0.5976 1.0388
C 1.5250 -0.2144 -0.3129
C 4.1639 -0.4753 -0.3371
H 4.9508 -0.7770 0.3546
H 1.1717 0.9126 2.8029
C 2.8396 0.9301 1.3676
H -2.7688 0.1605 -1.7656
C -0.8878 0.4190 0.6455
H 4.4707 0.4397 -0.8340
H 2.7426 -1.1725 1.0786
C 0.5757 0.1202 0.8813
H -0.6457 -1.7786 2.1757
C 1.3650 -2.6218 -0.4498
N -2.3204 2.3991 0.4960
H 0.9101 -3.3397 -1.1244
O 1.1511 -1.3513 -1.0473
H -5.3437 0.2184 -2.2406
C 1.3572 1.1246 1.7507
H -3.0702 2.1031 -0.1187
H 2.4273 -2.8434 -0.3498
C -3.2462 -0.3653 0.3382
H 0.8792 -2.7042 0.5238
S 1.5804 1.0640 -1.6277
H 1.0444 2.1479 1.5634
C 2.8733 -0.2897 0.4437
O 2.7448 0.8675 -2.4357
H 0.1809 1.5331 -3.3718
C -1.6383 -1.6953 1.7058
H 0.5989 -0.8275 1.4115
C -3.5297 -0.0300 -1.0237
N -1.1536 1.6740 0.1846
C -1.8807 -0.5128 0.8823
H -4.4914 -0.9034 2.0666
C 0.1804 0.7224 -2.6453
H -2.6074 2.1436 1.4352
S -5.7981 -0.3884 0.0783
O -2.4670 -2.5541 1.9492
C -4.8660 0.0032 -1.3001
H 3.4789 0.7764 2.2351
H 3.2093 1.8044 0.8336

Structure: CO[C@]1(S(C)(=O)=O)[C@@H](C)CC[C@H]1/C(NN)=C(\C=O)c1ccsc1

38
C12H17N3O3S3
H 0.4299 4.4386 -0.2962
C -2.8392 -1.1228 -1.9245
H -1.5353 1.3511 2.5131
S -0.8553 -0.9643 2.7173
H 1.7608 -0.5699 3.3144
O 0.2588 0.5771 -1.7737
C -0.0438 3.4695 -0.1584
N -4.0633 -1.5237 -2.2326
H 3.4281 -0.2964 2.7580
C -1.2262 -1.4755 0.0972
H 0.8969 -3.1423 0.2628
H 2.7818 1.4154 -0.7736
C 2.7947 0.4383 -1.2460
S 1.1972 -0.2968 -1.1073
H -1.4363 0.0930 -2.9315
N -3.2479 -0.2173 -3.8969
C -2.0634 -1.3899 -0.7682
H -1.0337 3.6164 0.2660
N -2.3463 -0.3448 -2.9082
C 2.3854 -0.0417 2.5965
H 3.5270 -0.2210 -0.7963
C 0.5228 -2.8118 1.2275
H -5.1671 -1.0552 -4.0085
H -0.1060 2.9496 -1.1103
O 1.3021 -1.6583 -1.5392
C -0.5886 0.8177 2.4737
H -0.2078 -3.5319 1.5922
H 2.9438 0.5201 -2.3213
C 0.0630 1.0030 1.0980
C -0.1507 -1.4512 1.0828
C 0.8291 -0.2797 0.7281
H 1.3430 -2.7472 1.9372
H -0.7255 1.0784 0.3504
C -4.2587 -0.9432 -3.4441
H 2.2647 1.0359 2.7096
S 1.0073 2.5478 0.9835
H 0.0520 1.1880 3.2693
O 2.1067 -0.4550 1.2592

Structure: CO[C@]1(S(C)(=O)=O)[C@H](SC)CS[C@@]1(C)C#Cc1ncn[nH]1